**Conformers, computed (isolated molecules, atoms numbered as in the SMILES, hydrogens last, ±0.4 kJ/mol)**

**CS(=O)(=O)[C@H]1C[C@H]2CC[C@@H]2N1**

conformer: shape; relative energy (kJ/mol)
1: C1-S2-C5-C6 -177°; 0.0
2: C1-S2-C5-C6 68°; 2.8
3: C1-S2-C5-C6 170°; 3.1
4: C1-S2-C5-C6 -60°; 7.7
5: C1-S2-C5-C6 58°; 15.8

**CS(=O)(=O)[C@H]1C[C@@H]2CC[C@H]2N1**

1: C1-S2-C5-C6 -168°; 0.0
2: C1-S2-C5-C6 -64°; 0.7
3: C1-S2-C5-C6 174°; 5.2
4: C1-S2-C5-C6 71°; 9.8
5: C1-S2-C5-C6 80°; 18.1

**CS(=O)(=O)[C@H]1C[C@@H]2CC[C@@H]2N1**

1: C1-S2-C5-C6 175°; 0.0
2: C1-S2-C5-C6 78°; 3.3
3: C1-S2-C5-C6 -50°; 7.0
4: C1-S2-C5-C6 -177°; 7.5
5: C1-S2-C5-C6 175°; 9.9

**CS(=O)(=O)[C@H]1C[C@H]2CCC[C@H]2[C@@H]1NCOCc1cc[nH]n1**

conformer: shape | relative energy (kJ/mol)
1: C1-S2-C5-C6 154°; C11-C12-N13-C14 -57°; C12-N13-C14-O15 -64°; N13-C14-O15-C16 155°; C14-O15-C16-C17 -77° | 0.0
2: C1-S2-C5-C6 168°; C11-C12-N13-C14 86°; C12-N13-C14-O15 -65°; N13-C14-O15-C16 -82°; C14-O15-C16-C17 87° | 0.1
3: C1-S2-C5-C6 67°; C11-C12-N13-C14 61°; C12-N13-C14-O15 55°; N13-C14-O15-C16 -174°; C14-O15-C16-C17 -68°; hydrogen bond N13-H···O3 2.23 Å | 4.4
4: C1-S2-C5-C6 172°; C11-C12-N13-C14 79°; C12-N13-C14-O15 -61°; N13-C14-O15-C16 179°; C14-O15-C16-C17 -176° | 9.9
5: C1-S2-C5-C6 67°; C11-C12-N13-C14 69°; C12-N13-C14-O15 179°; N13-C14-O15-C16 63°; C14-O15-C16-C17 59°; hydrogen bond N13-H···O4 2.24 Å | 12.8

**CS(=O)(=O)[C@H]1C[C@H]2CCC[C@H]2N[C@H]1C(=O)Oc1nn[nH]n1**

1: C1-S2-C5-C6 -68°; N12-C13-C14-O15 14°; C13-C14-O16-C17 177°; C14-O16-C17-N18 -82° | 0.0
2: C1-S2-C5-C6 125°; N12-C13-C14-O15 164°; C13-C14-O16-C17 -174°; C14-O16-C17-N18 92°; S2 on C5 axial; C8 on C7 axial; C10 on C11 equatorial; C14 on C13 equatorial | 0.6
3: C1-S2-C5-C6 -92°; N12-C13-C14-O15 5°; C13-C14-O16-C17 176°; C14-O16-C17-N18 -85°; S2 on C5 axial; C8 on C7 axial; C10 on C11 equatorial; C14 on C13 equatorial | 3.4
4: C1-S2-C5-C6 177°; N12-C13-C14-O15 -136°; C13-C14-O16-C17 -178°; C14-O16-C17-N18 79° | 11.6
5: C1-S2-C5-C6 140°; N12-C13-C14-O15 178°; C13-C14-O16-C17 -177°; C14-O16-C17-N18 -74° | 13.8

**CS(=O)(=O)[C@H]1C[C@H]2CCC[C@@H]2N[C@H]1C(=O)Oc1nn[nH]n1**

1: C1-S2-C5-C6 -32°; N12-C13-C14-O15 106°; C13-C14-O16-C17 169°; C14-O16-C17-N18 -84°; S2 on C5 equatorial; C8 on C7 equatorial; C10 on C11 equatorial; C14 on C13 axial | 0.0
2: C1-S2-C5-C6 -35°; N12-C13-C14-O15 110°; C13-C14-O16-C17 174°; C14-O16-C17-N18 93°; S2 on C5 equatorial; C8 on C7 equatorial; C10 on C11 equatorial; C14 on C13 axial | 2.8
3: C1-S2-C5-C6 53°; N12-C13-C14-O15 68°; C13-C14-O16-C17 172°; C14-O16-C17-N18 -85°; S2 on C5 equatorial; C8 on C7 equatorial; C10 on C11 equatorial; C14 on C13 axial | 13.1
4: C1-S2-C5-C6 -27°; N12-C13-C14-O15 -61°; C13-C14-O16-C17 -174°; C14-O16-C17-N18 89°; S2 on C5 equatorial; C8 on C7 equatorial; C10 on C11 equatorial; C14 on C13 axial | 13.3
5: C1-S2-C5-C6 180°; N12-C13-C14-O15 -120°; C13-C14-O16-C17 -176°; C14-O16-C17-N18 -105°; S2 on C5 equatorial; C8 on C7 equatorial; C10 on C11 equatorial; C14 on C13 axial | 16.4